## Conformers of C#C[C@@H](O)C(=O)OCOC, computed (gas phase, atoms numbered as in the SMILES, hydrogens last, ±0.1 kcal/mol)

conformer	shape	energy above the lowest (kcal/mol)
1	C2-C3-O4-H13 98°; C2-C3-C5-O6 -109°; C3-C5-O7-C8 -177°; C5-O7-C8-O9 -102°; O7-C8-O9-C10 76°; hydrogen bond O4-H···O6 2.11 Å	0.00
2	C2-C3-O4-H13 102°; C2-C3-C5-O6 -111°; C3-C5-O7-C8 -175°; C5-O7-C8-O9 166°; O7-C8-O9-C10 -71°; hydrogen bond O4-H···O6 2.09 Å	0.17
3	C2-C3-O4-H13 97°; C2-C3-C5-O6 -106°; C3-C5-O7-C8 -177°; C5-O7-C8-O9 178°; O7-C8-O9-C10 71°; hydrogen bond O4-H···O6 2.12 Å	0.53
4	C2-C3-O4-H13 66°; C2-C3-C5-O6 97°; C3-C5-O7-C8 177°; C5-O7-C8-O9 -175°; O7-C8-O9-C10 72°	2.18
5	C2-C3-O4-H13 63°; C2-C3-C5-O6 88°; C3-C5-O7-C8 178°; C5-O7-C8-O9 171°; O7-C8-O9-C10 -72°	2.25